**Geometry, computed (isolated molecules, Å, at the energy minimum)**

C=C(C)/C=C\C(=O)CN(C)C, C9H15NO

Rotational constants (GHz): 2.142, 0.556, 0.531

26
C=C(C)/C=C\C(=O)CN(C)C C9H15NO
H -0.03 -0.44 2.95
C -2.91 0.71 -2.02
H -1.47 -0.83 1.19
H 0.05 1.43 -0.66
H -3.64 -0.08 -1.86
H -3.37 1.67 -1.77
C 2.45 -0.24 3.23
C 0.44 -0.58 1.98
H -1.92 -1.55 -1.45
H 1.87 -0.31 4.13
C -0.41 -0.86 0.97
H -1.27 2.52 -1.08
H 2.78 -1.17 0.24
H -0.66 -0.82 -2.45
O 0.86 -1.86 -0.78
C 1.89 -0.37 2.02
C -0.10 -1.20 -0.43
H 3.70 0.13 1.02
C -1.14 -0.78 -1.46
C 2.71 -0.23 0.77
N -1.76 0.50 -1.17
H -0.42 1.63 -2.37
H 3.52 -0.06 3.33
H 2.25 0.49 0.08
H -2.64 0.73 -3.09
C -0.80 1.57 -1.33

CC(=O)C(=O)CC(=O)CO, C6H8O4

Rotational constants (GHz): 2.487, 0.811, 0.720

18
CC(=O)C(=O)CC(=O)CO C6H8O4
C 1.05 1.26 -1.97
O 0.13 0.93 1.44
H -1.58 0.39 3.26
O -0.33 -2.43 0.86
H 1.84 0.78 -2.55
H -0.63 1.84 -2.65
C 0.89 -0.87 -0.51
H 1.53 1.81 -1.15
O 0.29 2.11 -2.78
C 0.20 0.19 -1.33
C 0.01 -1.29 0.64
O -1.00 0.19 -1.48
H 1.85 -0.50 -0.14
H -1.13 -1.34 3.19
H -2.37 -0.73 2.11
C -0.40 -0.15 1.58
H 1.07 -1.74 -1.14
C -1.43 -0.47 2.62

NC(=O)[C@@H]1C[C@@H](B(O)O)C[C@H]1B(O)O, C6H13B2NO5

Rotational constants (GHz): 0.937, 0.434, 0.326

27
NC(=O)[C@@H]1C[C@@H](B(O)O)C[C@H]1B(O)O C6H13B2NO5
O 0.99 2.28 2.62
C 0.86 0.45 -0.73
H 1.94 0.49 -0.57
C 0.38 -1.02 -0.76
O 1.19 2.40 -2.05
C -0.83 -1.09 0.19
H -0.75 1.65 0.07
H -2.51 -3.49 1.83
B -1.22 -2.51 0.77
H 0.34 -0.51 1.91
B 1.00 2.19 1.26
H -0.78 0.04 -2.77
O -2.36 -2.60 1.50
H 1.19 -1.63 -0.36
H -1.28 0.19 1.91
H 0.31 -3.52 0.07
H 0.18 -1.39 -1.76
N -0.25 0.89 -2.88
H 0.42 1.63 3.03
H -1.71 -0.68 -0.32
O 1.80 3.06 0.60
H -0.49 1.52 -3.63
H 1.73 2.96 -0.36
C 0.12 1.11 0.48
O -0.48 -3.65 0.60
C -0.44 -0.08 1.27
C 0.63 1.31 -1.94

C=C/C=C/c1cccc(N(C)C)c1, C12H15N

Rotational constants (GHz): 1.385, 0.405, 0.315

28
C=C/C=C/c1cccc(N(C)C)c1 C12H15N
H -2.80 1.39 -2.68
N -0.92 1.72 -1.75
H 1.13 1.43 -2.06
C -0.13 0.22 0.00
C -2.32 1.20 0.17
H 0.79 0.06 -0.54
H 4.36 -2.45 0.46
C 0.19 1.28 -2.58
C 4.04 -2.83 1.42
C 2.85 -2.49 1.94
C 1.91 -1.61 1.28
H -1.65 -0.73 2.88
H 2.21 -1.21 0.32
H -1.77 2.65 -3.39
C -2.09 2.19 -2.45
H 0.20 1.88 -3.48
H 4.72 -3.49 1.95
C -2.50 0.57 1.39
H 2.56 -2.88 2.91
H 0.11 0.22 -2.86
C 0.72 -1.29 1.82
C -1.12 1.05 -0.54
H -3.12 1.82 -0.22
H -2.60 2.96 -1.88
H 0.46 -1.72 2.78
H -3.43 0.70 1.93
C -0.31 -0.42 1.23
C -1.50 -0.24 1.93